Computed vibrations of C[Si](C)(COC[C@@]12CCCC[C@@H]1NCC2)c1ccc[nH]1, C16H28N2OSi (gas phase, harmonic)

Harmonic vibrations (cm^-1): 4, 28, 41, 52, 61, 86, 90, 109, 126, 141, 160, 164, 166, 190, 195, 200, 221, 265, 286, 298, 314, 338, 360, 389, 427, 433, 457, 479, 579, 595, 613, 640, 650, 665, 696, 700, 716, 738, 743, 760, 778, 809, 817, 824, 831, 841, 861, 866, 877, 880, 893, 900, 926, 949, 950, 961, 988, 1000, 1016, 1023, 1042, 1050, 1081, 1095, 1104, 1122, 1132, 1140, 1165, 1170, 1180, 1194, 1221, 1234, 1244, 1246, 1258, 1268, 1275, 1286, 1292, 1297, 1303, 1307, 1318, 1336, 1353, 1372, 1376, 1386, 1394, 1397, 1418, 1420, 1437, 1446, 1458, 1459, 1467, 1471, 1474, 1480, 1485, 1492, 1494, 1502, 1511, 1513, 1540, 1572, 2965, 2971, 3006, 3007, 3016, 3019, 3024, 3027, 3028, 3031, 3047, 3050, 3056, 3067, 3070, 3073, 3078, 3082, 3106, 3111, 3112, 3117, 3120, 3233, 3249, 3268, 3533, 3613
Zero-point energy: 1110 kJ/mol
Entropy at 298.15 K (vibrations below 60 cm^-1 counted as 60): 640.3 J/(mol K)
Rotational constants (GHz): 0.508, 0.185, 0.157